## Computed electron affinities of radicals (gas phase, 298.15 K, machine-learned potential, ±0.5 kcal/mol)

| radical | anion | electron affinity (kcal/mol) |
| --- | --- | --- |
| CN(C)C(C)(C)C[NH] | CN(C)C(C)(C)C[NH-] | 19.7 |
| C[N]C(=O)CC(=O)OC | C[N-]C(=O)CC(=O)OC | 67.0 |
| CNC(=O)[CH]C(=O)OC | CNC(=O)[CH-]C(=O)OC | 60.2 |
| [S]c1nc(-c2ccccc2)c[nH]1 | [S-]c1nc(-c2ccccc2)c[nH]1 | 58.4 |
| SC1=NC(c2ccccc2)=C[N]1 | Sc1nc(-c2ccccc2)c[n-]1 | 61.3 |